Reaction enthalpies from bond strengths, calculated (gas phase, 298.15 K, bond dissociation enthalpies in kJ/mol, ±2 kJ/mol)

CS(=O)(=O)N1CC(Br)CC1=O + water, O → CS(=O)(=O)N1CC(O)CC1=O + hydrogen bromide, Br
Broken: C-Br in CS(=O)(=O)N1CC(Br)CC1=O 285.5, O-H in water, O 496.4
Formed: C-O in CS(=O)(=O)N1CC(O)CC1=O 394.2, Br-H in hydrogen bromide, Br 364.7
ΔH = 781.9 - 758.9 = 23.0 kJ/mol